**Calculated geometry (isolated molecules, Å, at the energy minimum)**

O[C@H](ON[C@@H]1NCC[C@H]1O)c1ccc2ccccc2c1, C15H18N2O3:

38
C15H18N2O3
C 4.3613 3.3096 0.4727
H 0.2901 -1.2945 -1.9571
C 2.4973 1.9980 -0.3504
C 2.7965 4.3144 -1.0675
H -4.7225 -2.4585 0.1394
C 0.6212 0.6841 -1.1532
H 0.5386 3.8190 -2.4742
O -1.4746 -0.3411 -1.5288
C -3.7623 -2.0640 0.4627
N -2.6661 -2.5897 -0.3845
N -0.2710 -2.6528 -0.1027
C 0.1804 1.7940 -1.9137
C 1.7591 0.7901 -0.3935
H -1.1461 -2.6096 3.6297
H 0.4448 -3.0712 0.4839
O -1.1908 -3.1304 2.8270
C 2.0555 3.1077 -1.1143
C 0.8816 2.9712 -1.8954
H 5.2481 3.4002 1.0840
H 2.4572 5.1584 -1.6539
H 3.9950 1.2804 1.0267
H 4.4818 5.3391 -0.2637
C -3.3979 -2.4608 1.8905
H -2.9767 -3.3637 -0.9515
C 3.9234 4.4141 -0.2925
H -0.7234 1.6981 -2.4958
C 3.6646 2.1296 0.4426
C -1.5588 -2.9981 0.4818
C -1.8802 -2.3843 1.8413
H -1.9702 -1.1688 -1.3592
O -0.0184 -1.2491 0.0432
H -3.7937 -0.9780 0.3632
H -3.8417 -1.8098 2.6417
H 2.0962 -0.0514 0.1960
H -1.5116 -4.0848 0.6097
H -3.6905 -3.4915 2.0986
C -0.1459 -0.6122 -1.2207
H -1.5505 -1.3435 1.8377

Rotational constants (GHz): 0.820, 0.152, 0.139

O[C@H]1CCN[C@H]1NO[C@@H](O)c1ccc2ccccc2c1, C15H18N2O3:

38
C15H18N2O3
C -1.0419 0.3453 -2.3231
H -2.0056 0.7965 -2.1271
O 0.8291 1.3396 0.6820
H 2.1012 -2.7817 -6.0736
H -0.7920 -0.8465 1.7590
C -1.5294 -0.2501 3.4516
H 1.9924 0.0046 -0.8448
C -1.6682 1.1647 2.8724
C 1.9158 -2.2338 -5.1605
N -2.0447 1.3661 1.4789
H 0.5627 1.7495 5.0663
H -1.6122 -0.4363 -4.2231
C -0.8254 -0.3419 -3.4860
H -0.7450 2.2090 -0.3133
O -1.3365 0.4922 0.5833
H -3.0078 1.0689 1.3627
H 1.1459 0.5460 3.9111
H 0.5388 1.6321 1.5742
C -0.7874 0.0482 4.7442
H -0.4969 2.7712 3.3653
C 2.9432 -2.1099 -4.1991
H 3.5044 -1.3189 -2.2963
C 1.2117 -0.0991 -1.5847
C 0.2612 1.0618 4.2791
C -0.0134 0.4689 -1.3570
H -1.4651 0.4918 5.4754
H 3.9059 -2.5652 -4.3838
C 0.6890 -1.6623 -4.9387
H -2.5158 -0.6949 3.6152
C 1.4640 -0.8168 -2.7812
C 2.7216 -1.4165 -3.0369
N -0.3746 1.7913 3.1552
O -0.7132 -1.1067 2.6853
H -0.1011 -1.7553 -5.6724
H -0.3506 -0.8536 5.1655
C 0.4329 -0.9425 -3.7465
H -2.4872 1.6535 3.4156
C -0.3059 1.2307 -0.0944

Rotational constants (GHz): 0.928, 0.152, 0.144

O[C@H]1CCN[C@@H]1NO[C@@H](O)c1ccc2ccccc2c1, C15H18N2O3:

38
C15H18N2O3
H -0.8393 0.4845 -1.4502
C -0.0535 4.2799 -0.7339
C 1.4983 -6.0921 -0.1737
H -1.4800 5.8585 -0.1456
H 2.1037 -1.2824 -0.5406
C 0.1462 -4.0891 -0.3426
H -0.3005 2.5533 2.0519
H -2.2288 4.4058 -0.8214
C -1.4157 4.7747 -0.2006
N -1.4232 1.8915 0.3831
H 3.6388 -5.7871 -0.1846
H 3.4789 -3.3356 -0.3815
C -0.0167 -1.2882 -0.5445
C -1.1920 -2.0773 -0.4992
H -2.3071 1.7679 0.8655
C -0.1567 0.2071 -0.6396
C 1.3232 -3.3005 -0.3958
H -0.1730 3.7858 -1.6954
N 0.4715 3.3070 0.2525
O -0.9027 5.0955 2.0900
C 1.2117 -1.8908 -0.4986
C -1.5163 4.1786 1.1940
H -0.9428 4.7319 2.9774
H 1.5774 -7.1664 -0.0849
H -2.0132 -4.0411 -0.3656
H -0.6367 -6.0939 -0.1887
H 0.6641 5.0870 -0.8562
H 0.9955 1.7373 -0.5321
C 0.2643 -5.4958 -0.2309
C -0.6588 2.9128 1.0834
C 2.5844 -3.9430 -0.3389
O -0.7888 0.6212 0.5734
C -1.1138 -3.4400 -0.4011
O 1.0840 0.7987 -0.8031
H 1.1492 3.7652 0.8468
H -2.1563 -1.5877 -0.5361
H -2.5468 3.9739 1.4966
C 2.6713 -5.3073 -0.2293

Rotational constants (GHz): 1.208, 0.126, 0.121

O[C@H](ONc1ccccc1F)[C@H]1CC[C@@H]2CCC[C@@H]2C1, C16H22FNO2:

42
C16H22FNO2
H 4.4674 4.9282 -2.7661
C -2.0500 -2.8654 0.8189
H -2.5226 -0.9576 -1.3247
C 4.2247 3.1162 0.0551
C -1.8581 -0.3330 1.2055
O -0.2687 2.0003 0.8376
H 1.1727 -1.7005 0.2545
H -0.5919 -0.1479 -0.5348
H 0.2684 2.6813 1.2540
C -3.5461 -2.8709 -1.1028
H -2.5620 -4.6763 -0.3044
H -1.9252 -3.1984 1.8531
F 4.9225 2.7952 1.1665
H -3.0285 -3.1017 -2.0330
C 2.9605 2.5565 -0.0947
C 4.0479 4.2687 -2.0212
C -0.6763 -2.8150 0.1555
O 1.6223 0.7206 0.4266
H -3.8522 -4.0386 0.7057
N 2.4422 1.7586 0.9483
H -1.7077 -0.3921 2.2893
H 0.3479 -1.8718 1.7977
C 2.7838 3.7185 -2.1972
H 2.2141 3.9502 -3.0853
C -0.4832 -0.3433 0.5368
C 0.1913 -1.6999 0.7264
H -0.7934 -2.6570 -0.9215
C -3.2698 -1.4117 -0.6731
H 1.2570 2.4354 -1.3711
H -0.1810 -3.7806 0.2746
C -3.0262 -3.7559 0.0510
H 5.7686 4.3647 -0.7047
C 4.7808 3.9641 -0.8778
H 3.1973 1.3001 1.4451
C 2.2370 2.8684 -1.2417
H -3.6046 -1.5400 1.4381
C 0.3636 0.7822 1.0873
H 0.5406 0.6600 2.1625
H -2.3587 0.6152 1.0093
H -4.1582 -0.7845 -0.7307
H -4.6055 -3.0455 -1.2824
C -2.7407 -1.4970 0.7677

Rotational constants (GHz): 0.927, 0.129, 0.124

O[C@](Oc1cnccn1)(c1ncoc1S)[C@H]1CCCN1, C12H14N4O3S:

34
C12H14N4O3S
C 1.9009 -2.0592 1.9663
C -0.1611 2.2421 -0.4980
C 0.0649 -0.5401 1.8123
O -0.0584 -1.5641 -2.5606
C -0.6000 0.1826 0.6389
H 1.6989 3.3143 -0.2671
C 0.6839 -2.8659 1.5456
C 0.7626 3.2574 -0.8052
H -1.3891 -2.1292 1.4311
C -0.6534 4.0314 -2.3950
H 2.0729 -2.1671 3.0428
C -0.5815 -0.5976 -0.6503
H 0.6808 -2.9839 0.4618
S 2.1225 -0.4153 -1.5792
C -1.5547 3.0356 -2.0854
H 2.8109 -2.3461 1.4402
N -1.3172 2.1285 -1.1225
H -0.8612 4.7528 -3.1716
H 2.0293 0.0090 2.1129
O -1.8852 0.4674 1.0491
H -1.9589 -2.2917 -2.9575
N -1.7328 -1.2066 -1.1415
H -2.4975 2.9498 -2.6075
C -1.3640 -1.7400 -2.2525
H 2.1596 -0.3640 -0.2160
O 0.1880 1.3851 0.4780
N 0.5179 4.1493 -1.7454
H -2.3686 0.7713 0.2706
C 0.4386 -0.8272 -1.5195
H -0.6915 -2.1424 3.0459
N 1.5138 -0.6904 1.5989
C -0.4719 -1.9692 1.9932
H 0.6557 -3.8533 2.0009
H -0.1544 0.0768 2.6862

Rotational constants (GHz): 0.519, 0.266, 0.254

O[C@](Oc1cnccn1)(c1ncoc1S)[C@@H]1CCCN1, C12H14N4O3S:

34
C12H14N4O3S
C 2.4505 0.0583 -0.0308
H 3.8508 -0.7519 -1.5152
H 2.1429 -0.9830 -1.9091
H -1.6362 -0.8393 1.4786
C -0.4469 -0.3363 -0.6791
N -2.3054 1.0844 1.0777
C -0.8179 -1.4193 -1.4081
C -3.4182 1.8383 1.1056
N 1.5922 -2.1110 0.4557
O -1.0678 -0.9914 -2.6900
H -4.2782 3.7953 1.3007
H -0.9955 0.8893 -3.5569
H 2.7344 -3.1448 -0.9758
H 1.5100 -2.7555 1.2265
H 3.7123 -2.3813 0.2921
H 3.3189 0.3688 0.5489
C 1.4836 -0.7173 0.8807
H 1.9908 0.9514 -0.4474
C 0.0223 -0.2804 0.7480
C -3.3746 3.2041 1.2800
S -0.8944 -3.1203 -1.0759
N -2.2092 3.8581 1.4351
C 2.8688 -0.9594 -1.0954
H -0.1565 3.6180 1.5144
N -0.4469 0.7854 -1.5046
C -1.1131 3.1270 1.4011
C -1.1649 1.7332 1.2134
H 1.7320 -0.5731 1.9358
H -4.3582 1.3174 0.9886
C -0.8298 0.3376 -2.6492
H -2.0076 -3.3116 -1.8010
O 0.0098 1.0840 1.1976
O -0.7123 -1.1030 1.5873
C 2.8144 -2.2717 -0.3293

Rotational constants (GHz): 0.551, 0.250, 0.220